Calculated bond strengths (gas phase, 298.15 K, ±0.03 eV):

**Cc1ccc(N(C)C)c2c1CCCS2**

bond: radicals formed, bond dissociation enthalpy (eV)
C-C: [CH3] (methyl radical) + CN(C)c1cc[c]c2c1SCCC2, 4.441
C-N: Cc1cc[c]c2c1CCCS2 + C[N]C, 4.059
C-N: C[N]c1ccc(C)c2c1SCCC2 + [CH3] (methyl radical), 2.881
C-H: [CH2]c1ccc(N(C)C)c2c1CCCS2 + [H] (hydrogen atom), 3.863
C-H: Cc1[c]cc(N(C)C)c2c1CCCS2 + [H] (hydrogen atom), 4.872
C-H: Cc1c[c]c(N(C)C)c2c1CCCS2 + [H] (hydrogen atom), 4.864
C-H: [CH2]N(C)c1ccc(C)c2c1SCCC2 + [H] (hydrogen atom), 3.970
C-H: Cc1ccc(N(C)C)c2c1[CH]CCS2 + [H] (hydrogen atom), 3.689
C-H: Cc1ccc(N(C)C)c2c1C[CH]CS2 + [H] (hydrogen atom), 4.259
C-H: Cc1ccc(N(C)C)c2c1CC[CH]S2 + [H] (hydrogen atom), 3.961

**NNc1c(Oc2ccccc2)ccnc1CN1CC1**

N-N: [NH2] (amino radical) + [NH]c1c(Oc2ccccc2)ccnc1CN1CC1, 2.299
C-N: [NH]N + [c]1c(Oc2ccccc2)ccnc1CN1CC1, 3.651
C-O: NNc1[c]ccnc1CN1CC1 + [O]c1ccccc1 (phenoxy radical), 3.361
C-O: NNc1c([O])ccnc1CN1CC1 + [c]1ccccc1 (phenyl radical), 2.950
C-C: NNc1[c]nccc1Oc1ccccc1 + [CH2]N1CC1, 4.068
C-N: [CH2]c1nccc(Oc2ccccc2)c1NN + C1C[N]1, 3.028
N-H: [NH]Nc1c(Oc2ccccc2)ccnc1CN1CC1 + [H] (hydrogen atom), 3.481
N-H: N[N]c1c(Oc2ccccc2)ccnc1CN1CC1 + [H] (hydrogen atom), 3.294
C-H: NNc1c(Oc2[c]cccc2)ccnc1CN1CC1 + [H] (hydrogen atom), 4.976
C-H: NNc1c(Oc2c[c]ccc2)ccnc1CN1CC1 + [H] (hydrogen atom), 4.894
C-H: NNc1c(Oc2cc[c]cc2)ccnc1CN1CC1 + [H] (hydrogen atom), 4.918
C-H: NNc1c(Oc2ccccc2)[c]cnc1CN1CC1 + [H] (hydrogen atom), 4.922
C-H: NNc1c(Oc2ccccc2)c[c]nc1CN1CC1 + [H] (hydrogen atom), 4.674
C-H: NNc1c(Oc2ccccc2)ccnc1[CH]N1CC1 + [H] (hydrogen atom), 3.710
C-H: NNc1c(Oc2ccccc2)ccnc1CN1[CH]C1 + [H] (hydrogen atom), 4.557